Enthalpies of isomers (computed, isolated molecules, 298.15 K)

C9H14OSi (±0.9 kJ/mol):

{"isomer": "CC(=O)C[C@@H]1C=C[C@@H]([SiH3])C=C1", "enthalpy_above_the_lowest_of_these_kj_per_mol": 2.9}
{"isomer": "CC(=O)C[C@@H]1C=C[C@H]([SiH3])C=C1", "enthalpy_above_the_lowest_of_these_kj_per_mol": 0.0}

C8H12O3 (±0.9 kJ/mol):

{"isomer": "O=C(O)[C@]12CCCO[C@H]1CC2", "enthalpy_above_the_lowest_of_these_kj_per_mol": 0.0}
{"isomer": "O=C(O)[C@]12CCCO[C@@H]1CC2", "enthalpy_above_the_lowest_of_these_kj_per_mol": 41.1}

C9H10O2S (±0.9 kJ/mol):

{"isomer": "CC(=O)O/C=C(\\C)c1cccs1", "enthalpy_above_the_lowest_of_these_kj_per_mol": 3.9}
{"isomer": "CC(=O)O/C=C(/C)c1cccs1", "enthalpy_above_the_lowest_of_these_kj_per_mol": 0.0}

C9H11N3O3 (±3 kJ/mol):

{"isomer": "NCC[C@H](N=O)c1ccc([N+](=O)[O-])cc1", "enthalpy_above_the_lowest_of_these_kj_per_mol": 291.6}
{"isomer": "NCN(C=O)Cc1ccc([N+](=O)[O-])cc1", "enthalpy_above_the_lowest_of_these_kj_per_mol": 60.6}
{"isomer": "Nc1ccc(CNC(=O)C[N+](=O)[O-])cc1", "enthalpy_above_the_lowest_of_these_kj_per_mol": 21.4}
{"isomer": "NCNC(=O)Cc1ccc([N+](=O)[O-])cc1", "enthalpy_above_the_lowest_of_these_kj_per_mol": 22.5}
{"isomer": "NCC(=O)NCc1ccc([N+](=O)[O-])cc1", "enthalpy_above_the_lowest_of_these_kj_per_mol": 27.1}
{"isomer": "O=C(NCc1ccccc1)NC[N+](=O)[O-]", "enthalpy_above_the_lowest_of_these_kj_per_mol": 0.0}

C9H10N8O3S (±1.3 kJ/mol):

{"isomer": "NS(=O)(=O)/C(=C/NC(=O)Nc1cnccn1)c1c[nH]nn1", "enthalpy_above_the_lowest_of_these_kj_per_mol": 0.0}
{"isomer": "NS(=O)(=O)/C(=C\\NC(=O)Nc1cnccn1)c1c[nH]nn1", "enthalpy_above_the_lowest_of_these_kj_per_mol": 10.9}

C5H6N2O2 (±0.8 kJ/mol):

{"isomer": "CC#CC/N=C\\[N+](=O)[O-]", "enthalpy_above_the_lowest_of_these_kj_per_mol": 3.4}
{"isomer": "CC#CC/N=C/[N+](=O)[O-]", "enthalpy_above_the_lowest_of_these_kj_per_mol": 0.0}

C6H11FO2 (±0.8 kJ/mol):

{"isomer": "CO[C@H]1CCC[C@H](F)O1", "enthalpy_above_the_lowest_of_these_kj_per_mol": 0.0}
{"isomer": "CO[C@H]1CCC[C@@H](F)O1", "enthalpy_above_the_lowest_of_these_kj_per_mol": 11.1}

C10H12O3S (±3 kJ/mol):

{"isomer": "CSCOc1cccc(OC(C)=O)c1", "enthalpy_above_the_lowest_of_these_kj_per_mol": 13.3}
{"isomer": "CS(=O)(=O)CCc1cccc(C=O)c1", "enthalpy_above_the_lowest_of_these_kj_per_mol": 18.1}
{"isomer": "C=CCS(=O)(=O)c1ccc(OC)cc1", "enthalpy_above_the_lowest_of_these_kj_per_mol": 119.6}
{"isomer": "Cc1ccc([C@H]2O[C@@H]2S(C)(=O)=O)cc1", "enthalpy_above_the_lowest_of_these_kj_per_mol": 123.9}
{"isomer": "CC(=O)CCC(=O)[C@H](O)c1cccs1", "enthalpy_above_the_lowest_of_these_kj_per_mol": 12.0}
{"isomer": "O=C(OCc1cccs1)OCC1CC1", "enthalpy_above_the_lowest_of_these_kj_per_mol": 73.2}
{"isomer": "CS(=O)(=O)/C=C/[C@H]1C[C@@H]1c1ccco1", "enthalpy_above_the_lowest_of_these_kj_per_mol": 210.8}
{"isomer": "COc1ccc([C@H]2O[C@@H]2[S@](C)=O)cc1", "enthalpy_above_the_lowest_of_these_kj_per_mol": 219.6}
{"isomer": "CS(=O)(=O)/C=C/c1cccc(CO)c1", "enthalpy_above_the_lowest_of_these_kj_per_mol": 82.0}
{"isomer": "CO[C@H](O)c1ccccc1C(=O)SC", "enthalpy_above_the_lowest_of_these_kj_per_mol": 2.3}
{"isomer": "COC/C(O)=C/C(=O)Cc1cccs1", "enthalpy_above_the_lowest_of_these_kj_per_mol": 73.8}
{"isomer": "C[C@H](CC=O)OC(=O)Cc1cccs1", "enthalpy_above_the_lowest_of_these_kj_per_mol": 0.0}